**Geometry and vibrations, computed (isolated molecules, Å, at the energy minimum)**

OCC[C@@H]1C[C@H]2OCCC[C@H]12, C9H16O2:

Frequencies (harmonic, cm-1): 54, 97, 131, 159, 222, 244, 286, 300, 342, 374, 415, 450, 501, 526, 584, 670, 784, 798, 846, 863, 891, 917, 928, 967, 986, 1013, 1023, 1053, 1081, 1092, 1111, 1142, 1153, 1174, 1195, 1197, 1206, 1224, 1250, 1255, 1278, 1282, 1304, 1310, 1329, 1339, 1357, 1374, 1398, 1412, 1425, 1442, 1454, 1480, 1484, 1496, 1502, 1509, 1527, 2966, 2980, 3007, 3022, 3032, 3033, 3036, 3050, 3071, 3075, 3080, 3087, 3111, 3112, 3135, 3860
Zero-point energy: 6.625 eV
Entropy at 298.15 K (vibrations below 60 cm^-1 counted as 60): 418.9 J/(mol K)
Rotational constants (GHz): 2.193, 0.669, 0.565

27
OCC[C@@H]1C[C@H]2OCCC[C@H]12
O 2.0305 -0.8579 -2.9457
C 1.0589 -1.5131 -2.1375
C 1.4399 -1.2992 -0.6877
C 1.3698 0.1629 -0.2800
C 1.6718 0.4299 1.2367
C 0.1629 0.3145 1.4521
O -0.5892 1.0451 2.3854
C -1.9570 0.7745 2.0708
C -2.3474 1.0624 0.6125
C -1.4507 0.3630 -0.4292
C -0.0520 0.7297 0.0139
H 1.7728 -0.9479 -3.8637
H 1.0350 -2.5829 -2.3625
H 0.0635 -1.1006 -2.3280
H 0.7841 -1.9130 -0.0658
H 2.4571 -1.6699 -0.5426
H 1.9601 0.7533 -0.9759
H 2.0198 1.4504 1.3847
H 2.3208 -0.2685 1.7614
H -0.0912 -0.7494 1.5603
H -2.1651 -0.2792 2.2983
H -2.5501 1.3915 2.7423
H -2.2926 2.1404 0.4459
H -3.3917 0.7691 0.4889
H -1.7086 0.6958 -1.4358
H -1.5966 -0.7201 -0.3870
H 0.0451 1.8191 -0.0121

OCC[C@@H]1C[C@H]2S[C@@H](SCc3ncon3)S[C@H]12, C10H14N2O2S3:

Frequencies (harmonic, cm-1): 23, 32, 43, 58, 63, 85, 122, 139, 169, 178, 220, 256, 286, 312, 324, 342, 352, 368, 384, 423, 464, 507, 583, 624, 649, 663, 696, 730, 753, 760, 792, 808, 839, 876, 880, 912, 924, 945, 959, 976, 990, 1006, 1014, 1044, 1069, 1105, 1121, 1139, 1147, 1156, 1173, 1177, 1203, 1208, 1219, 1244, 1256, 1292, 1296, 1304, 1331, 1338, 1352, 1388, 1392, 1419, 1424, 1457, 1480, 1489, 1517, 1525, 1597, 3017, 3028, 3041, 3062, 3076, 3078, 3083, 3088, 3096, 3107, 3145, 3146, 3277, 3820
Zero-point energy: 6.538 eV
Entropy at 298.15 K (vibrations below 60 cm^-1 counted as 60): 558.5 J/(mol K)
Rotational constants (GHz): 0.734, 0.185, 0.164

31
OCC[C@@H]1C[C@H]2S[C@@H](SCc3ncon3)S[C@H]12
O 2.8009 -1.5969 1.2431
C 3.8377 -0.6292 1.2262
C 3.3356 0.7838 0.9824
C 2.6257 0.9477 -0.3507
C 2.1067 2.4052 -0.6223
C 0.7798 1.9508 0.0273
S -0.9520 2.2379 -0.3591
C -1.3831 0.4430 -0.1742
S -1.9728 -0.0478 -1.8149
C -2.5979 -1.7043 -1.4185
C -3.8326 -1.6393 -0.5995
N -5.0923 -1.4576 -1.1333
C -5.8188 -1.4155 -0.0685
O -5.1458 -1.5501 1.0728
N -3.8016 -1.7042 0.7039
S 0.0236 -0.5645 0.4304
C 1.1263 0.5557 -0.4323
H 2.2099 -1.3953 1.9726
H 4.4135 -0.6626 2.1552
H 4.5008 -0.9309 0.4156
H 4.1989 1.4550 1.0017
H 2.6877 1.0864 1.8096
H 3.2334 0.5163 -1.1452
H 2.0055 2.6002 -1.6875
H 2.6354 3.2199 -0.1334
H 0.8952 2.0149 1.1073
H -2.1851 0.3371 0.5529
H -2.8145 -2.1816 -2.3712
H -1.8167 -2.2575 -0.9006
H -6.8850 -1.2890 0.0043
H 0.8816 0.4723 -1.4940

OCC[C@@H]1C[C@H]2SCC[C@@H]2N1, C8H15NOS:

Frequencies (harmonic, cm-1): 45, 80, 120, 158, 224, 251, 288, 331, 378, 424, 465, 475, 540, 577, 624, 682, 716, 783, 819, 833, 861, 907, 925, 943, 968, 976, 1001, 1036, 1059, 1065, 1103, 1120, 1132, 1154, 1168, 1193, 1214, 1228, 1245, 1257, 1290, 1293, 1308, 1323, 1361, 1364, 1380, 1385, 1401, 1424, 1431, 1474, 1493, 1497, 1505, 1510, 1530, 2952, 2983, 3013, 3032, 3046, 3055, 3068, 3076, 3077, 3082, 3107, 3122, 3135, 3532, 3622
Zero-point energy: 6.276 eV
Entropy at 298.15 K (vibrations below 60 cm^-1 counted as 60): 419.7 J/(mol K)
Rotational constants (GHz): 1.805, 0.618, 0.574

26
OCC[C@@H]1C[C@H]2SCC[C@@H]2N1
O 1.4380 -0.1495 2.3830
C 2.1832 0.6600 1.4942
C 2.5285 -0.0609 0.1993
C 1.3304 -0.3384 -0.7030
C 0.5841 0.9459 -1.1838
C -0.7390 0.8425 -0.4493
S -2.2795 1.5558 -1.0556
C -3.2564 0.1304 -0.3902
C -2.2754 -0.8564 0.2726
C -0.9853 -0.6482 -0.4864
N 0.2884 -1.1452 0.0159
H 0.8117 -0.6333 1.8225
H 3.0995 0.9409 2.0124
H 1.6435 1.5897 1.2730
H 3.0197 -1.0037 0.4512
H 3.2480 0.5375 -0.3661
H 1.6815 -0.8852 -1.5826
H 1.1448 1.8496 -0.9544
H 0.4174 0.9092 -2.2599
H -0.5996 1.1329 0.5943
H -3.9982 0.5008 0.3116
H -3.7721 -0.3324 -1.2286
H -2.1210 -0.6041 1.3223
H -2.6619 -1.8734 0.2139
H -1.1479 -0.9328 -1.5371
H 0.4174 -2.1314 -0.1690

OCC[C@@H]1C[C@H]2SCC[C@H]2N1, C8H15NOS:

Frequencies (harmonic, cm-1): 50, 92, 98, 154, 205, 243, 301, 326, 381, 447, 468, 497, 533, 613, 645, 700, 704, 745, 824, 850, 864, 892, 915, 938, 968, 987, 1008, 1025, 1046, 1068, 1105, 1108, 1128, 1148, 1159, 1180, 1195, 1214, 1247, 1264, 1274, 1306, 1317, 1317, 1328, 1351, 1363, 1384, 1398, 1412, 1459, 1473, 1481, 1485, 1491, 1496, 1520, 2989, 3018, 3024, 3035, 3055, 3056, 3072, 3075, 3091, 3094, 3104, 3109, 3127, 3473, 3692
Zero-point energy: 6.274 eV
Entropy at 298.15 K (vibrations below 60 cm^-1 counted as 60): 420.8 J/(mol K)
Rotational constants (GHz): 2.032, 0.565, 0.500

26
OCC[C@@H]1C[C@H]2SCC[C@H]2N1
O -2.8964 -0.2663 1.5948
C -3.1307 -0.1633 0.2038
C -2.0955 -0.9061 -0.6276
C -0.7056 -0.3112 -0.5078
C 0.3699 -0.9587 -1.3802
C 1.6778 -0.5316 -0.7061
S 2.4259 0.9302 -1.4870
C 2.7528 1.7186 0.1113
C 1.5498 1.3564 0.9621
C 1.2591 -0.1305 0.7483
N -0.1760 -0.4187 0.8658
H -1.9707 -0.0256 1.7353
H -3.1541 0.8877 -0.1084
H -4.1210 -0.5802 0.0276
H -2.0711 -1.9570 -0.3230
H -2.3975 -0.8794 -1.6774
H -0.7540 0.7552 -0.7503
H 0.3150 -0.6573 -2.4254
H 0.2616 -2.0457 -1.3311
H 2.4096 -1.3363 -0.6961
H 3.6808 1.3347 0.5350
H 2.8575 2.7896 -0.0451
H 0.6863 1.9324 0.6285
H 1.7098 1.5731 2.0182
H 1.8073 -0.7243 1.4789
H -0.2906 -1.3855 1.1561

OCC[C@@H]1CC[C@@H](CCC[C@H]2CC[C@H]3CN[C@@H](F)[C@H]3C2)CCOC1, C20H36FNO2:

Frequencies (harmonic, cm-1): 7, 15, 23, 25, 43, 65, 80, 88, 100, 113, 156, 163, 176, 186, 210, 215, 227, 242, 256, 269, 283, 293, 303, 328, 350, 360, 381, 394, 419, 421, 444, 450, 476, 499, 513, 527, 542, 579, 591, 650, 736, 749, 754, 772, 798, 816, 835, 836, 858, 868, 875, 885, 921, 922, 927, 941, 952, 964, 976, 988, 992, 1003, 1008, 1033, 1052, 1058, 1067, 1068, 1077, 1087, 1090, 1107, 1116, 1121, 1126, 1138, 1140, 1148, 1154, 1155, 1162, 1177, 1186, 1193, 1216, 1221, 1223, 1240, 1253, 1257, 1276, 1286, 1292, 1296, 1298, 1306, 1308, 1315, 1320, 1322, 1329, 1333, 1337, 1347, 1356, 1357, 1364, 1368, 1376, 1379, 1387, 1392, 1394, 1398, 1402, 1404, 1406, 1410, 1412, 1416, 1420, 1424, 1429, 1465, 1470, 1476, 1484, 1490, 1494, 1495, 1499, 1501, 1502, 1506, 1514, 1518, 1522, 1531, 2983, 2984, 2997, 2999, 3004, 3004, 3008, 3008, 3010, 3016, 3017, 3021, 3024, 3026, 3034, 3040, 3040, 3042, 3042, 3045, 3048, 3051, 3056, 3061, 3064, 3065, 3075, 3081, 3084, 3093, 3094, 3097, 3111, 3113, 3577, 3840
Zero-point energy: 14.933 eV
Entropy at 298.15 K (vibrations below 60 cm^-1 counted as 60): 690.5 J/(mol K)
Rotational constants (GHz): 0.345, 0.085, 0.077

60
OCC[C@@H]1CC[C@@H](CCC[C@H]2CC[C@H]3CN[C@@H](F)[C@H]3C2)CCOC1
O -0.2385 4.9202 -2.8994
C 1.1297 5.1859 -3.1788
C 2.0500 5.0901 -1.9723
C 2.2268 3.6899 -1.3775
C 1.0670 3.2875 -0.4621
C 0.9517 1.7801 -0.1501
C 1.1660 1.3823 1.3178
C 0.4088 0.0958 1.6585
C -1.1061 0.2561 1.7103
C -1.8377 -0.9788 2.2321
C -1.5682 -2.2789 1.4782
C -2.3236 -3.4460 2.1487
C -2.7768 -4.5188 1.1546
C -1.7220 -4.7666 0.0873
C -2.1672 -5.7777 -0.9840
N -1.8069 -5.1267 -2.2477
C -2.0071 -3.7420 -2.0783
F -3.3917 -3.4167 -2.0701
C -1.4244 -3.4625 -0.7032
C -1.9259 -2.2039 -0.0044
C 2.6382 1.2008 1.6854
C 3.5516 2.3701 1.3780
O 3.8360 2.4363 -0.0112
C 3.5663 3.6646 -0.6501
H -0.5620 5.6142 -2.3221
H 1.4204 4.4455 -3.9232
H 1.2340 6.1731 -3.6384
H 3.0267 5.4656 -2.2966
H 1.7045 5.7792 -1.1934
H 2.2781 2.9711 -2.2024
H 1.1452 3.8599 0.4690
H 0.1456 3.6121 -0.9405
H 1.6537 1.2169 -0.7685
H -0.0460 1.4553 -0.4473
H 0.7556 2.1813 1.9485
H 0.6851 -0.6729 0.9293
H 0.7507 -0.2703 2.6327
H -1.3453 1.0995 2.3641
H -1.4935 0.5205 0.7250
H -2.9153 -0.7888 2.2129
H -1.5720 -1.1326 3.2833
H -0.4958 -2.4925 1.5390
H -3.1997 -3.0538 2.6706
H -1.6845 -3.8947 2.9124
H -3.0113 -5.4456 1.6819
H -3.6963 -4.2017 0.6572
H -0.8061 -5.1142 0.5678
H -3.2447 -5.9520 -0.9033
H -1.6572 -6.7351 -0.8970
H -2.2659 -5.5039 -3.0631
H -1.5875 -3.1575 -2.8938
H -0.3447 -3.3760 -0.8401
H -1.4744 -1.3262 -0.4704
H -3.0066 -2.1044 -0.1200
H 2.7074 0.9915 2.7569
H 3.0345 0.3226 1.1669
H 4.4990 2.2447 1.9097
H 3.1034 3.3074 1.7200
H 3.5959 4.4851 0.0779
H 4.3729 3.8352 -1.3667